# Isomers, calculated (gas phase, 298.15 K)

## C11H15N3O (±0.2 kcal/mol)

isomer                            enthalpy above the lowest of these (kcal/mol)
OCC[C@@H]1CC[C@H]1/C=N/c1cnccn1   0.0
OCC[C@@H]1CC[C@@H]1/C=N/c1cnccn1  2.5
OCC[C@@H]1CC[C@H]1/C=N\c1cnccn1   5.8
OCC[C@@H]1CC[C@@H]1/C=N\c1cnccn1  6.2

## C7H9NO4 (±0.5 kcal/mol)

isomer                           enthalpy above the lowest of these (kcal/mol)
CC(=O)N[C@@H]1COC(=O)[C@H]1C=O   0.0
CC(=O)CC(=O)/N=C\CC(=O)O         4.8
COC(=O)[C@@H](C#N)COC(C)=O       7.1
COC(=O)/C=N\C(=O)CC(C)=O         19.9
C#CCN[C@@H](CC(=O)O)C(=O)O       29.7
O=C(/C=C(\O)[N+](=O)[O-])CC1CC1  99.6